**Bonds broken and formed (computed, isolated molecules, 298.15 K, bond dissociation enthalpies in kcal/mol, ±0.5 kcal/mol)**

CN(C)C=CCCl + chloromethane (CCl) -> CC(Cl)C=CN(C)C + hydrogen chloride (Cl): ΔH -10.4 kcal/mol
  broken: C-H in CN(C)C=CCCl 83.0, C-Cl in chloromethane (CCl) 83.6
  formed: C-C in CC(Cl)C=CN(C)C 74.0, H-Cl in hydrogen chloride (Cl) 103.0